**Calculated acidities (isolated molecules, 298.15 K, ±0.5 kcal/mol)**

CN(C)C1CC(C#N)OC1=O:

| ion formed | atom | deprotonation enthalpy (kcal/mol) |
| --- | --- | --- |
| CN(C)[C-]1CC(C#N)OC1=O | C | 353.2 |
| CN(C)C1C[C-](C#N)OC1=O | C | 360.5 |

CN(C)C1CC(C(=O)O)OC1=O:

| ion formed | atom | deprotonation enthalpy (kcal/mol) |
| --- | --- | --- |
| CN(C)C1CC(C(=O)[O-])OC1=O | O | 330.3 |
| CN(C)[C-]1CC(C(=O)O)OC1=O | C | 352.4 |
| CN(C)C1C[C-](C(=O)O)OC1=O | C | 359.0 |

CN(C)C1CC(C(F)(F)F)C(=O)O1:

| ion formed | atom | deprotonation enthalpy (kcal/mol) |
| --- | --- | --- |
| CN(C)C1C[C-](C(F)(F)F)C(=O)O1 | C | 347.5 |

CN(C)C1CC(C(N)=O)OC1=O:

| ion formed | atom | deprotonation enthalpy (kcal/mol) |
| --- | --- | --- |
| CN(C)C1CC(C([NH-])=O)OC1=O | N | 349.2 |
| CN(C)[C-]1CC(C(N)=O)OC1=O | C | 357.2 |
| CN(C)C1C[C-](C(N)=O)OC1=O | C | 365.5 |

CN(C)C1CC(C2CC2)OC1=O:

| ion formed | atom | deprotonation enthalpy (kcal/mol) |
| --- | --- | --- |
| CN(C)[C-]1CC(C2CC2)OC1=O | C | 366.0 |

CN(C)C1CC(C=O)C(=O)O1:

| ion formed | atom | deprotonation enthalpy (kcal/mol) |
| --- | --- | --- |
| CN(C)C1C[C-](C=O)C(=O)O1 | C | 334.0 |